## Deprotonation enthalpies, calculated (isolated molecules, 298.15 K, ±0.5 kcal/mol)

### CC(=O)Oc1cc(F)ccn1

| ion formed | atom | deprotonation enthalpy (kcal/mol) |
| --- | --- | --- |
| [CH2-]C(=O)Oc1cc(F)ccn1 | C | 355.8 |

### CC(=O)Oc1cc(N)ccn1

| ion formed | atom | deprotonation enthalpy (kcal/mol) |
| --- | --- | --- |
| CC(=O)Oc1cc([NH-])ccn1 | N | 349.1 |
| [CH2-]C(=O)Oc1cc(N)ccn1 | C | 360.9 |